Computed isomers (gas phase, 298.15 K)

C12H20N2O3S (±0.3 kcal/mol)

{"isomer": "CO[C@]12S[C@H]3NCC[C@@H]3[C@@]1(CO)CC[C@H]2C(N)=O", "relative_enthalpy_kcal_per_mol": 0.0}
{"isomer": "CO[C@]12S[C@H]3NCC[C@H]3[C@]1(CO)CC[C@@H]2C(N)=O", "relative_enthalpy_kcal_per_mol": 4.2}
{"isomer": "CO[C@]12S[C@H]3NCC[C@@H]3[C@@]1(CO)CC[C@@H]2C(N)=O", "relative_enthalpy_kcal_per_mol": 0.8}
{"isomer": "CO[C@]12S[C@@H]3NCC[C@H]3[C@]1(CO)CC[C@H]2C(N)=O", "relative_enthalpy_kcal_per_mol": 15.3}

C7H5F3N2O2 (±0.6 kcal/mol)

{"isomer": "COC(=O)c1ccc(C(F)(F)F)nn1", "relative_enthalpy_kcal_per_mol": 39.4}
{"isomer": "Cc1cc(C(=O)O)nc(C(F)(F)F)n1", "relative_enthalpy_kcal_per_mol": 0.0}

C7H13NO3 (±0.2 kcal/mol)

{"isomer": "CC(C)[C@H]1C[C@@H]([N+](=O)[O-])CO1", "relative_enthalpy_kcal_per_mol": 2.0}
{"isomer": "CC(C)[C@H]1C[C@H]([N+](=O)[O-])CO1", "relative_enthalpy_kcal_per_mol": 0.0}

C4H6O4 (±0.18 kcal/mol)

{"isomer": "O=C(O)/C=C(\\O)CO", "relative_enthalpy_kcal_per_mol": 0.0}
{"isomer": "O=C(O)/C=C(/O)CO", "relative_enthalpy_kcal_per_mol": 5.4}

C14H13NO3 (±0.8 kcal/mol)

{"isomer": "C=C(CO/C=C\\c1ccc(C#N)cc1)CC(=O)O", "relative_enthalpy_kcal_per_mol": 28.5}
{"isomer": "C#C/C=C\\CO[C@H](C=C)c1ccc([N+](=O)[O-])cc1", "relative_enthalpy_kcal_per_mol": 143.6}
{"isomer": "COc1ccc(-c2cccnc2CC(=O)O)cc1", "relative_enthalpy_kcal_per_mol": 0.0}

C7H6F2N2O (±0.5 kcal/mol)

{"isomer": "FC(F)c1nncc2c1OCC2", "relative_enthalpy_kcal_per_mol": 47.8}
{"isomer": "C[C@H](C#Cc1nnco1)C(F)F", "relative_enthalpy_kcal_per_mol": 72.0}
{"isomer": "NC(=O)c1ncccc1C(F)F", "relative_enthalpy_kcal_per_mol": 0.0}
{"isomer": "CC(=O)c1ccnc(C(F)F)n1", "relative_enthalpy_kcal_per_mol": 18.0}
{"isomer": "O/N=C/c1ncccc1C(F)F", "relative_enthalpy_kcal_per_mol": 53.3}
{"isomer": "COc1[nH]cc(C(F)F)c1C#N", "relative_enthalpy_kcal_per_mol": 33.2}
{"isomer": "O/N=C/c1cncc(C(F)F)c1", "relative_enthalpy_kcal_per_mol": 53.6}
{"isomer": "C#CC(F)(F)c1c[nH]c(NO)c1", "relative_enthalpy_kcal_per_mol": 100.6}